# Reaction thermochemistry, calculated (isolated molecules, 298.15 K, machine-learned potential, ±3 kJ/mol)

reaction                                                                                                                   type                                             ΔH (kJ/mol)
CC(=O)OC(=O)CS(C)(=O)=O + ClCl (chlorine) ⇌ CC(=O)OC(=O)C(Cl)S(C)(=O)=O + Cl (hydrogen chloride)                           chlorination of a saturated carbon               -90
CC(=O)OC(=O)CS(C)(=O)=O + O (water) ⇌ CC(=O)O (acetic acid) + CS(=O)(=O)CC(=O)O                                            hydrolysis of the C(=O)-O bond                   -40
CC(=O)OC(=O)Cc1ccc(C(F)(F)F)cc1 + O (water) ⇌ CC(=O)O (acetic acid) + O=C(O)Cc1ccc(C(F)(F)F)cc1                            hydrolysis of the C(=O)-O bond                   -38
CC(=O)OC(=O)Cc1ccc(C(F)(F)F)cc1 + O[N+](=O)[O-] (nitric acid) ⇌ CC(=O)OC(=O)Cc1ccc(C(F)(F)F)c([N+](=O)[O-])c1 + O (water)  nitration of the aromatic ring with nitric acid  -90
CC(=O)OC(=O)Cc1cccs1 + ClCl (chlorine) ⇌ CC(=O)OC(=O)Cc1ccc(Cl)s1 + Cl (hydrogen chloride)                                 chlorination of the aromatic ring                -105
CC(=O)OC(=O)Cc1cccs1 + C (methane) ⇌ CC(=O)OC=O + CCc1cccs1 (2-ethylthiophene)                                             exchange of groups with methane                  29